**Calculated conformers (gas phase, atoms numbered as in the SMILES, hydrogens last, ±0.4 kJ/mol)**

C=C[C@H](OC/C=C/CCl)C(C)=O

| conformer | shape | energy above the lowest (kJ/mol) |
| --- | --- | --- |
| 1 | C1-C2-C3-O4 11°; C2-C3-O4-C5 81°; C3-O4-C5-C6 -170°; O4-C5-C6-C7 4°; C6-C7-C8-Cl9 -116° | 0.00 |
| 2 | C1-C2-C3-O4 3°; C2-C3-O4-C5 164°; C3-O4-C5-C6 -75°; O4-C5-C6-C7 119°; C6-C7-C8-Cl9 116° | 1.40 |
| 3 | C1-C2-C3-O4 -129°; C2-C3-O4-C5 -175°; C3-O4-C5-C6 -53°; O4-C5-C6-C7 119°; C6-C7-C8-Cl9 114° | 2.70 |
| 4 | C1-C2-C3-O4 -134°; C2-C3-O4-C5 156°; C3-O4-C5-C6 62°; O4-C5-C6-C7 -122°; C6-C7-C8-Cl9 -120° | 4.23 |
| 5 | C1-C2-C3-O4 -124°; C2-C3-O4-C5 160°; C3-O4-C5-C6 -78°; O4-C5-C6-C7 -8°; C6-C7-C8-Cl9 -115° | 5.56 |

C=C[C@H](OC/C=C\CCl)C(C)=O

| conformer | shape | energy above the lowest (kJ/mol) |
| --- | --- | --- |
| 1 | C1-C2-C3-O4 4°; C2-C3-O4-C5 165°; C3-O4-C5-C6 173°; O4-C5-C6-C7 -127°; C6-C7-C8-Cl9 109° | 0.00 |
| 2 | C1-C2-C3-O4 -141°; C2-C3-O4-C5 171°; C3-O4-C5-C6 -72°; O4-C5-C6-C7 116°; C6-C7-C8-Cl9 108° | 1.26 |
| 3 | C1-C2-C3-O4 -130°; C2-C3-O4-C5 171°; C3-O4-C5-C6 179°; O4-C5-C6-C7 -84°; C6-C7-C8-Cl9 -113° | 3.89 |
| 4 | C1-C2-C3-O4 5°; C2-C3-O4-C5 163°; C3-O4-C5-C6 180°; O4-C5-C6-C7 -85°; C6-C7-C8-Cl9 -115° | 4.01 |
| 5 | C1-C2-C3-O4 -131°; C2-C3-O4-C5 72°; C3-O4-C5-C6 -175°; O4-C5-C6-C7 -107°; C6-C7-C8-Cl9 -109° | 5.56 |

COC/C=C\C(=O)COC(F)(F)F

| conformer | shape | energy above the lowest (kJ/mol) |
| --- | --- | --- |
| 1 | C1-O2-C3-C4 -179°; O2-C3-C4-C5 179°; C4-C5-C6-O7 0°; C5-C6-C8-O9 0°; C6-C8-O9-C10 -177° | 0.00 |
| 2 | C1-O2-C3-C4 -179°; O2-C3-C4-C5 177°; C4-C5-C6-O7 3°; C5-C6-C8-O9 17°; C6-C8-O9-C10 91° | 0.63 |
| 3 | C1-O2-C3-C4 -180°; O2-C3-C4-C5 -180°; C4-C5-C6-O7 -1°; C5-C6-C8-O9 177°; C6-C8-O9-C10 97° | 4.97 |
| 4 | C1-O2-C3-C4 76°; O2-C3-C4-C5 -168°; C4-C5-C6-O7 -11°; C5-C6-C8-O9 -24°; C6-C8-O9-C10 -87° | 5.13 |

N[C@H](F)c1nc(S)nc2cnnnc12

| conformer | shape | energy above the lowest (kJ/mol) |
| --- | --- | --- |
| 1 | H15-N1-C2-F3 -69°; N1-C2-C4-N5 -130°; N5-C6-S7-H18 180°; hydrogen bond N1-H···N13 2.24 Å | 0.00 |
| 2 | H15-N1-C2-F3 57°; N1-C2-C4-N5 -131°; N5-C6-S7-H18 0°; hydrogen bond N1-H···N13 2.23 Å | 0.64 |
| 3 | H15-N1-C2-F3 65°; N1-C2-C4-N5 35°; N5-C6-S7-H18 180° | 1.71 |
| 4 | H15-N1-C2-F3 -125°; N1-C2-C4-N5 23°; N5-C6-S7-H18 2° | 15.70 |
| 5 | H15-N1-C2-F3 -176°; N1-C2-C4-N5 118°; N5-C6-S7-H18 180° | 25.46 |

N#CCC[C@H](Cl)C1CCC1

| conformer | shape | energy above the lowest (kJ/mol) |
| --- | --- | --- |
| 1 | C2-C3-C4-C5 -61°; C3-C4-C5-Cl6 -63°; C4-C5-C7-C8 -69° | 0.00 |
| 2 | C2-C3-C4-C5 -61°; C3-C4-C5-Cl6 -63°; C4-C5-C7-C8 173° | 3.02 |
| 3 | C2-C3-C4-C5 -176°; C3-C4-C5-Cl6 -61°; C4-C5-C7-C8 -68° | 3.06 |
| 4 | C2-C3-C4-C5 78°; C3-C4-C5-Cl6 63°; C4-C5-C7-C8 -64° | 4.00 |
| 5 | C2-C3-C4-C5 57°; C3-C4-C5-Cl6 -175°; C4-C5-C7-C8 180° | 7.17 |

COC(=O)[C@H]1CCC[C@H](Sc2ccccc2C(=O)O)CC1

| conformer | shape | energy above the lowest (kJ/mol) |
| --- | --- | --- |
| 1 | C1-O2-C3-O4 0°; O2-C3-C5-C6 176°; C8-C9-S10-C11 165°; C9-S10-C11-C12 -9°; C15-C16-C17-O18 -172° | 0.00 |
| 2 | C1-O2-C3-O4 -1°; O2-C3-C5-C6 146°; C8-C9-S10-C11 64°; C9-S10-C11-C12 74°; C15-C16-C17-O18 -66° | 8.77 |
| 3 | C1-O2-C3-O4 0°; O2-C3-C5-C6 -71°; C8-C9-S10-C11 -57°; C9-S10-C11-C12 -90°; C15-C16-C17-O18 13° | 9.15 |
| 4 | C1-O2-C3-O4 1°; O2-C3-C5-C6 86°; C8-C9-S10-C11 68°; C9-S10-C11-C12 -95°; C15-C16-C17-O18 -45° | 9.70 |
| 5 | C1-O2-C3-O4 -1°; O2-C3-C5-C6 141°; C8-C9-S10-C11 -177°; C9-S10-C11-C12 -63°; C15-C16-C17-O18 -54° | 14.66 |